**Computed reaction energies (gas phase, 298.15 K, machine-learned potential, ±0.8 kcal/mol)**

{"reaction": "methanol, CO + COP(=O)(OC)OCC=CCC(=O)O ⇌ COC(=O)CC=CCOP(=O)(OC)OC + water, O", "type": "reverse of the hydrolysis of the C(=O)-O bond", "reaction_enthalpy_kcal_per_mol": -5.0, "delta_g_kcal_per_mol": -4.4}
{"reaction": "COC(=O)CC1CC=CCC1COP(=O)(OC)OC ⇌ COC(=O)CC=CCOP(=O)(OC)OC + 1,3-butadiene, C=CC=C", "type": "reverse of the Diels-Alder reaction with 1,3-butadiene", "reaction_enthalpy_kcal_per_mol": 40.2, "delta_g_kcal_per_mol": 25.0}
{"reaction": "COC(=O)CC(Br)C(Br)COP(=O)(OC)OC ⇌ COC(=O)CC=CCOP(=O)(OC)OC + bromine, BrBr", "type": "reverse of the addition of bromine to the C=C bond", "reaction_enthalpy_kcal_per_mol": 28.6, "delta_g_kcal_per_mol": 16.3}
{"reaction": "COC(=O)CC=CCOP(=O)(OC)OCCl + hydrogen chloride, Cl ⇌ COC(=O)CC=CCOP(=O)(OC)OC + chlorine, ClCl", "type": "reverse of the chlorination of a saturated carbon", "reaction_enthalpy_kcal_per_mol": 28.2, "delta_g_kcal_per_mol": 27.0}
{"reaction": "COC(=O)CC1CC=CCC1COS(C)(=O)=O ⇌ COC(=O)CC=CCOS(C)(=O)=O + 1,3-butadiene, C=CC=C", "type": "reverse of the Diels-Alder reaction with 1,3-butadiene", "reaction_enthalpy_kcal_per_mol": 40.0, "delta_g_kcal_per_mol": 25.2}
{"reaction": "methanol, CO + CS(=O)(=O)OCC=CCC(=O)O ⇌ COC(=O)CC=CCOS(C)(=O)=O + water, O", "type": "reverse of the hydrolysis of the C(=O)-O bond", "reaction_enthalpy_kcal_per_mol": -7.4, "delta_g_kcal_per_mol": -4.1}
{"reaction": "COC(=O)CCCCOS(C)(=O)=O ⇌ COC(=O)CC=CCOS(C)(=O)=O + hydrogen, [H][H]", "type": "reverse of the hydrogenation of the C=C bond", "reaction_enthalpy_kcal_per_mol": 30.3, "delta_g_kcal_per_mol": 21.6}
{"reaction": "COC(=O)CC=CCO + CS(=O)(=O)O ⇌ COC(=O)CC=CCOS(C)(=O)=O + water, O", "type": "reverse of the hydrolysis of the sulfonate or sulfate", "reaction_enthalpy_kcal_per_mol": -5.8, "delta_g_kcal_per_mol": -3.6}
{"reaction": "COC(=O)CCC(Cl)CS ⇌ COC(=O)CC=CCS + hydrogen chloride, Cl", "type": "reverse of the addition of hydrogen chloride to the C=C bond", "reaction_enthalpy_kcal_per_mol": 16.0, "delta_g_kcal_per_mol": 5.1}
{"reaction": "COC(=O)CC1CC=CCC1CS ⇌ COC(=O)CC=CCS + 1,3-butadiene, C=CC=C", "type": "reverse of the Diels-Alder reaction with 1,3-butadiene", "reaction_enthalpy_kcal_per_mol": 39.6, "delta_g_kcal_per_mol": 23.3}
{"reaction": "O=C(CC=CCS)OCCl + hydrogen chloride, Cl ⇌ COC(=O)CC=CCS + chlorine, ClCl", "type": "reverse of the chlorination of a saturated carbon", "reaction_enthalpy_kcal_per_mol": 26.5, "delta_g_kcal_per_mol": 26.0}
{"reaction": "COC(=O)CC=CC(S)Cl + hydrogen chloride, Cl ⇌ COC(=O)CC=CCS + chlorine, ClCl", "type": "reverse of the chlorination of a saturated carbon", "reaction_enthalpy_kcal_per_mol": 26.8, "delta_g_kcal_per_mol": 26.2}